Isomers (computed, isolated molecules, 298.15 K, from a machine-learned potential, ±0.3 kcal/mol):

**C9H7N3O2**

isomer,relative enthalpy (kcal/mol)
O/N=C\c1c(O)ccc2ncncc12,4.0
O/N=C/c1c(O)ccc2ncncc12,0.0

**C14H18F2N2O2**

isomer,relative enthalpy (kcal/mol)
C[C@H](c1cccc(C(=O)N[C@H]2CCOCN2)c1)C(F)F,0.0
C[C@H](c1cccc(C(=O)N[C@@H]2CCOCN2)c1)C(F)F,0.6